Isomers of C5H9FO (calculated, gas phase, 298.15 K, from a machine-learned potential, ±0.3 kcal/mol):

isomer: relative enthalpy (kcal/mol)
C[C@H](CF)CC=O: 0.0
C[C@H](C=O)CCF: 0.3
CC[C@H](C=O)CF: 2.2
C=CC[C@H](F)CO: 11.0
CC[C@H](F)[C@H]1CO1: 21.4
FCCC[C@H]1CO1: 23.8